# Conformers, computed (gas phase, atoms numbered as in the SMILES, hydrogens last, from a machine-learned potential, ±0.1 kcal/mol)

## N#CCC[C@H](O)[C@H](O)c1ccc([N+](=O)[O-])cc1

| conformer | shape | ΔE (kcal/mol) |
| --- | --- | --- |
| 1 | C2-C3-C4-C5 -58°; C3-C4-C5-O6 -59°; C4-C5-O6-H23 157°; C4-C5-C7-O8 64°; C5-C7-O8-H25 45°; hydrogen bond O8-H···O6 2.23 Å | 0.00 |
| 2 | C2-C3-C4-C5 -65°; C3-C4-C5-O6 -63°; C4-C5-O6-H23 179°; C4-C5-C7-O8 175°; C5-C7-O8-H25 -177° | 0.22 |
| 3 | C2-C3-C4-C5 79°; C3-C4-C5-O6 62°; C4-C5-O6-H23 173°; C4-C5-C7-O8 -56°; C5-C7-O8-H25 104° | 0.47 |
| 4 | C2-C3-C4-C5 -65°; C3-C4-C5-O6 -59°; C4-C5-O6-H23 -76°; C4-C5-C7-O8 63°; C5-C7-O8-H25 163°; hydrogen bond O6-H···O8 2.27 Å | 0.49 |

## N#CCC[C@H](O)[C@H](O)c1ccccc1

| conformer | shape | ΔE (kcal/mol) |
| --- | --- | --- |
| 1 | C2-C3-C4-C5 -65°; C3-C4-C5-O6 -62°; C4-C5-O6-H20 -177°; C4-C5-C7-O8 174°; C5-C7-O8-H22 -171° | 0.00 |
| 2 | C2-C3-C4-C5 -61°; C3-C4-C5-O6 -59°; C4-C5-O6-H20 175°; C4-C5-C7-O8 -59°; C5-C7-O8-H22 -171° | 0.26 |
| 3 | C2-C3-C4-C5 178°; C3-C4-C5-O6 -57°; C4-C5-O6-H20 -78°; C4-C5-C7-O8 64°; C5-C7-O8-H22 170°; hydrogen bond O6-H···O8 2.23 Å | 0.58 |
| 4 | C2-C3-C4-C5 55°; C3-C4-C5-O6 -83°; C4-C5-O6-H20 59°; C4-C5-C7-O8 61°; C5-C7-O8-H22 51° | 0.63 |
| 5 | C2-C3-C4-C5 -180°; C3-C4-C5-O6 -61°; C4-C5-O6-H20 179°; C4-C5-C7-O8 -62°; C5-C7-O8-H22 -175° | 0.73 |

## N#CCC[C@H](O)[C@@H](O)c1ccccc1

| conformer | shape | ΔE (kcal/mol) |
| --- | --- | --- |
| 1 | C2-C3-C4-C5 75°; C3-C4-C5-O6 48°; C4-C5-O6-H20 -171°; C4-C5-C7-O8 175°; C5-C7-O8-H22 -177°; hydrogen bond O6-H···O8 2.12 Å | 0.00 |
| 2 | C2-C3-C4-C5 -180°; C3-C4-C5-O6 -57°; C4-C5-O6-H20 -169°; C4-C5-C7-O8 175°; C5-C7-O8-H22 -178°; hydrogen bond O6-H···O8 2.17 Å | 0.21 |
| 3 | C2-C3-C4-C5 -176°; C3-C4-C5-O6 58°; C4-C5-O6-H20 -173°; C4-C5-C7-O8 179°; C5-C7-O8-H22 -178°; hydrogen bond O6-H···O8 2.19 Å | 1.14 |
| 4 | C2-C3-C4-C5 50°; C3-C4-C5-O6 174°; C4-C5-O6-H20 171°; C4-C5-C7-O8 59°; C5-C7-O8-H22 42°; hydrogen bond O8-H···O6 2.27 Å | 1.31 |
| 5 | C2-C3-C4-C5 -178°; C3-C4-C5-O6 -59°; C4-C5-O6-H20 174°; C4-C5-C7-O8 62°; C5-C7-O8-H22 39°; hydrogen bond O8-H···O6 2.24 Å | 1.87 |

## N#Cc1ccc([C@H](O)[C@H](O)CB(O)O)cc1

| conformer | shape | ΔE (kcal/mol) |
| --- | --- | --- |
| 1 | C5-C6-C7-O8 31°; C6-C7-O8-H20 163°; C6-C7-C9-O10 65°; C7-C9-O10-H22 46°; C7-C9-C11-B12 77°; hydrogen bond O10-H···O8 2.25 Å; hydrogen bond O14-H···O10 1.94 Å | 0.00 |
| 2 | C5-C6-C7-O8 -161°; C6-C7-O8-H20 73°; C6-C7-C9-O10 -175°; C7-C9-O10-H22 -51°; C7-C9-C11-B12 179° | 3.10 |
| 3 | C5-C6-C7-O8 38°; C6-C7-O8-H20 62°; C6-C7-C9-O10 -61°; C7-C9-O10-H22 -91°; C7-C9-C11-B12 -69° | 6.85 |
| 4 | C5-C6-C7-O8 -145°; C6-C7-O8-H20 -75°; C6-C7-C9-O10 -60°; C7-C9-O10-H22 62°; C7-C9-C11-B12 -67° | 8.06 |

## N#Cc1ccc([C@H](O)[C@@H](O)CC2CC2)cc1

| conformer | shape | ΔE (kcal/mol) |
| --- | --- | --- |
| 1 | C5-C6-C7-O8 39°; C6-C7-O8-H20 -165°; C6-C7-C9-O10 175°; C7-C9-O10-H22 -167°; C7-C9-C11-C12 -176°; hydrogen bond O8-H···O10 2.12 Å | 0.00 |
| 2 | C5-C6-C7-O8 -166°; C6-C7-O8-H20 -87°; C6-C7-C9-O10 69°; C7-C9-O10-H22 -68°; C7-C9-C11-C12 64°; hydrogen bond O8-H···O10 2.21 Å | 0.33 |
| 3 | C5-C6-C7-O8 44°; C6-C7-O8-H20 65°; C6-C7-C9-O10 177°; C7-C9-O10-H22 -48°; C7-C9-C11-C12 173°; hydrogen bond O10-H···O8 2.17 Å | 1.03 |
| 4 | C5-C6-C7-O8 47°; C6-C7-O8-H20 -168°; C6-C7-C9-O10 179°; C7-C9-O10-H22 -170°; C7-C9-C11-C12 88°; hydrogen bond O8-H···O10 2.15 Å | 1.48 |

## N#Cc1ccc([C@H](O)[C@H](O)C[C@H]2CO2)cc1

| conformer | shape | ΔE (kcal/mol) |
| --- | --- | --- |
| 1 | C5-C6-C7-O8 -167°; C6-C7-O8-H20 -171°; C6-C7-C9-O10 -180°; C7-C9-O10-H22 -157°; C7-C9-C11-C12 -176°; hydrogen bond O8-H···O10 2.20 Å; hydrogen bond O10-H···O14 1.96 Å | 0.00 |
| 2 | C5-C6-C7-O8 -158°; C6-C7-O8-H20 159°; C6-C7-C9-O10 -72°; C7-C9-O10-H22 156°; C7-C9-C11-C12 55°; hydrogen bond O8-H···O14 1.97 Å | 1.97 |
| 3 | C5-C6-C7-O8 46°; C6-C7-O8-H20 -89°; C6-C7-C9-O10 74°; C7-C9-O10-H22 -165°; C7-C9-C11-C12 -170°; hydrogen bond O8-H···O10 2.09 Å; hydrogen bond O10-H···O14 1.98 Å | 2.12 |
| 4 | C5-C6-C7-O8 34°; C6-C7-O8-H20 55°; C6-C7-C9-O10 -57°; C7-C9-O10-H22 -159°; C7-C9-C11-C12 -172°; hydrogen bond O10-H···O14 2.00 Å | 2.45 |
| 5 | C5-C6-C7-O8 41°; C6-C7-O8-H20 50°; C6-C7-C9-O10 67°; C7-C9-O10-H22 55°; C7-C9-C11-C12 -174° | 3.78 |